# Conformers (computed, isolated molecules, atoms numbered as in the SMILES, hydrogens last, machine-learned potential, ±0.4 kJ/mol)

## N[C@H](CS)C[N+](=O)[O-]

conformer: shape, energy above the lowest (kJ/mol)
1: H9-N1-C2-C3 -72°; N1-C2-C3-S4 -65°; C2-C3-S4-H14 51°; N1-C2-C5-N6 -76°; C2-C5-N6-O7 -102°; hydrogen bond N1-H···O8 2.25 Å, 0.00
2: H9-N1-C2-C3 -168°; N1-C2-C3-S4 63°; C2-C3-S4-H14 68°; N1-C2-C5-N6 -174°; C2-C5-N6-O7 -104°, 1.27
3: H9-N1-C2-C3 -74°; N1-C2-C3-S4 60°; C2-C3-S4-H14 -77°; N1-C2-C5-N6 -75°; C2-C5-N6-O7 -101°; hydrogen bond N1-H···O8 2.26 Å, 1.35
4: H9-N1-C2-C3 63°; N1-C2-C3-S4 61°; C2-C3-S4-H14 -81°; N1-C2-C5-N6 78°; C2-C5-N6-O7 -61°; hydrogen bond N1-H···O7 2.30 Å, 3.77
5: H9-N1-C2-C3 179°; N1-C2-C3-S4 -180°; C2-C3-S4-H14 85°; N1-C2-C5-N6 56°; C2-C5-N6-O7 75°, 4.18

## N[C@H](Cc1ccccc1)CC(F)(F)F

1: H15-N1-C2-C3 -177°; N1-C2-C3-C4 62°; C2-C3-C4-C5 -100°; N1-C2-C10-C11 -76°; C2-C10-C11-F12 -59°, 0.00
2: H15-N1-C2-C3 -177°; N1-C2-C3-C4 175°; C2-C3-C4-C5 110°; N1-C2-C10-C11 -77°; C2-C10-C11-F12 60°, 2.54
3: H15-N1-C2-C3 -55°; N1-C2-C3-C4 61°; C2-C3-C4-C5 -100°; N1-C2-C10-C11 -172°; C2-C10-C11-F12 170°, 4.03
4: H15-N1-C2-C3 61°; N1-C2-C3-C4 171°; C2-C3-C4-C5 -68°; N1-C2-C10-C11 -72°; C2-C10-C11-F12 -59°, 5.53
5: H15-N1-C2-C3 -175°; N1-C2-C3-C4 -62°; C2-C3-C4-C5 85°; N1-C2-C10-C11 -165°; C2-C10-C11-F12 53°, 5.72

## N[C@H](Cc1ccccc1)CC1CC1

1: H14-N1-C2-C3 -57°; N1-C2-C3-C4 64°; C2-C3-C4-C5 -99°; N1-C2-C10-C11 -59°; C2-C10-C11-C12 -145°, 0.00
2: H14-N1-C2-C3 -59°; N1-C2-C3-C4 63°; C2-C3-C4-C5 -97°; N1-C2-C10-C11 -175°; C2-C10-C11-C12 -163°, 1.48
3: H14-N1-C2-C3 179°; N1-C2-C3-C4 175°; C2-C3-C4-C5 -72°; N1-C2-C10-C11 -65°; C2-C10-C11-C12 160°, 2.39
4: H14-N1-C2-C3 63°; N1-C2-C3-C4 61°; C2-C3-C4-C5 -101°; N1-C2-C10-C11 63°; C2-C10-C11-C12 -156°, 4.22
5: H14-N1-C2-C3 -177°; N1-C2-C3-C4 172°; C2-C3-C4-C5 108°; N1-C2-C10-C11 -61°; C2-C10-C11-C12 -80°, 4.73

## NC[C@H](N)CC(F)(F)F

1: H10-N1-C2-C3 -176°; N1-C2-C3-N4 65°; C2-C3-N4-H15 -176°; C2-C3-C5-C6 -165°; C3-C5-C6-F7 -62°, 0.00
2: H10-N1-C2-C3 72°; N1-C2-C3-N4 -175°; C2-C3-N4-H15 180°; C2-C3-C5-C6 -162°; C3-C5-C6-F7 59°, 1.34
3: H10-N1-C2-C3 -155°; N1-C2-C3-N4 62°; C2-C3-N4-H15 -45°; C2-C3-C5-C6 -57°; C3-C5-C6-F7 -47°, 1.53
4: H10-N1-C2-C3 84°; N1-C2-C3-N4 -54°; C2-C3-N4-H15 -174°; C2-C3-C5-C6 -164°; C3-C5-C6-F7 178°, 1.82
5: H10-N1-C2-C3 162°; N1-C2-C3-N4 56°; C2-C3-N4-H15 -76°; C2-C3-C5-C6 -177°; C3-C5-C6-F7 170°, 2.80

## NC[C@H](N)CC1CC1

1: H9-N1-C2-C3 -76°; N1-C2-C3-N4 -62°; C2-C3-N4-H14 171°; C2-C3-C5-C6 -175°; C3-C5-C6-C7 -87°, 0.00
2: H9-N1-C2-C3 -54°; N1-C2-C3-N4 63°; C2-C3-N4-H14 69°; C2-C3-C5-C6 -64°; C3-C5-C6-C7 88°, 2.40
3: H9-N1-C2-C3 -55°; N1-C2-C3-N4 62°; C2-C3-N4-H14 -172°; C2-C3-C5-C6 -175°; C3-C5-C6-C7 -92°, 2.85
4: H9-N1-C2-C3 46°; N1-C2-C3-N4 -59°; C2-C3-N4-H14 -73°; C2-C3-C5-C6 -178°; C3-C5-C6-C7 80°, 3.58
5: H9-N1-C2-C3 -162°; N1-C2-C3-N4 -54°; C2-C3-N4-H14 68°; C2-C3-C5-C6 -176°; C3-C5-C6-C7 78°, 4.13

## NC[C@H](N)CCO

1: H8-N1-C2-C3 -51°; N1-C2-C3-N4 53°; C2-C3-N4-H13 71°; C2-C3-C5-C6 63°; C3-C5-C6-O7 -78°; hydrogen bond O7-H···N1 1.86 Å, 0.00
2: H8-N1-C2-C3 81°; N1-C2-C3-N4 -56°; C2-C3-N4-H13 63°; C2-C3-C5-C6 -172°; C3-C5-C6-O7 -69°; hydrogen bond O7-H···N4 1.99 Å, 1.49
3: H8-N1-C2-C3 -57°; N1-C2-C3-N4 -57°; C2-C3-N4-H13 -56°; C2-C3-C5-C6 -171°; C3-C5-C6-O7 -68°; hydrogen bond O7-H···N4 1.99 Å, 2.90
4: H8-N1-C2-C3 -62°; N1-C2-C3-N4 62°; C2-C3-N4-H13 59°; C2-C3-C5-C6 -171°; C3-C5-C6-O7 -69°; hydrogen bond O7-H···N4 1.99 Å, 4.80
5: H8-N1-C2-C3 65°; N1-C2-C3-N4 -161°; C2-C3-N4-H13 -64°; C2-C3-C5-C6 -68°; C3-C5-C6-O7 76°; hydrogen bond O7-H···N1 1.86 Å, 5.29